# Conformers (calculated, gas phase, atoms numbered as in the SMILES, hydrogens last, from a machine-learned potential, ±0.1 kcal/mol)

## CS(=O)(=O)[C@@H]1CCC[C@H](C(=O)N=[N+]=[N-])C1

conformer,shape,ΔE (kcal/mol)
1,C1-S2-C5-C6 65°; C8-C9-C10-O11 -99°; C9-C10-N12-N13 -177°; S2 on C5 equatorial; C10 on C9 equatorial,0.00
2,C1-S2-C5-C6 -177°; C8-C9-C10-O11 -117°; C9-C10-N12-N13 -179°; S2 on C5 equatorial; C10 on C9 equatorial,0.02
3,C1-S2-C5-C6 -61°; C8-C9-C10-O11 -16°; C9-C10-N12-N13 177°; S2 on C5 equatorial; C10 on C9 equatorial,0.25
4,C1-S2-C5-C6 64°; C8-C9-C10-O11 -33°; C9-C10-N12-N13 176°; S2 on C5 equatorial; C10 on C9 equatorial,0.37
5,C1-S2-C5-C6 -64°; C8-C9-C10-O11 -102°; C9-C10-N12-N13 -177°; S2 on C5 equatorial; C10 on C9 equatorial,0.42

## CS(=O)(=O)[C@@H]1CCC[C@@H](C(=O)O)C1

conformer,shape,ΔE (kcal/mol)
1,C1-S2-C5-C6 -171°; C8-C9-C10-O11 126°; C9-C10-O12-H25 -179°; S2 on C5 equatorial; C10 on C9 axial,0.00
2,C1-S2-C5-C6 -67°; C8-C9-C10-O11 113°; C9-C10-O12-H25 180°; S2 on C5 equatorial; C10 on C9 axial,0.82
3,C1-S2-C5-C6 -173°; C8-C9-C10-O11 -16°; C9-C10-O12-H25 177°; S2 on C5 equatorial; C10 on C9 axial,1.11
4,C1-S2-C5-C6 -63°; C8-C9-C10-O11 -2°; C9-C10-O12-H25 179°; S2 on C5 equatorial; C10 on C9 axial,1.29
5,C1-S2-C5-C6 -64°; C8-C9-C10-O11 105°; C9-C10-O12-H25 178°; S2 on C5 axial; C10 on C9 equatorial,1.99

## CS(=O)(=O)[C@@H]1CCC[C@H](C(F)(F)F)C1

conformer,shape,ΔE (kcal/mol)
1,C1-S2-C5-C6 -175°; C8-C9-C10-F11 -62°; S2 on C5 equatorial; C10 on C9 equatorial,0.00
2,C1-S2-C5-C6 -62°; C8-C9-C10-F11 58°; S2 on C5 equatorial; C10 on C9 equatorial,0.29
3,C1-S2-C5-C6 -178°; C8-C9-C10-F11 55°,4.87
4,C1-S2-C5-C6 -57°; C8-C9-C10-F11 -177°,5.39
5,C1-S2-C5-C6 -171°; C8-C9-C10-F11 -58°,5.70

## CS(=O)(=O)[C@@H]1CCC[C@H](C(N)=O)C1

conformer,shape,ΔE (kcal/mol)
1,C1-S2-C5-C6 66°; C8-C9-C10-N11 115°; C9-C10-N11-H25 5°; S2 on C5 equatorial; C10 on C9 equatorial,0.00
2,C1-S2-C5-C6 -62°; C8-C9-C10-N11 139°; C9-C10-N11-H25 9°; S2 on C5 equatorial; C10 on C9 equatorial,0.76
3,C1-S2-C5-C6 -174°; C8-C9-C10-N11 -59°; C9-C10-N11-H25 179°; S2 on C5 equatorial; C10 on C9 equatorial,1.44
4,C1-S2-C5-C6 179°; C8-C9-C10-N11 58°; C9-C10-N11-H25 -13°,5.45

## CS(=O)(=O)[C@@H]1CCC[C@@H](C2CC2)C1

conformer,shape,ΔE (kcal/mol)
1,C1-S2-C5-C6 -174°; C8-C9-C10-C11 -154°; S2 on C5 equatorial; C10 on C9 axial,0.00
2,C1-S2-C5-C6 -166°; C8-C9-C10-C11 -154°; S2 on C5 axial; C10 on C9 equatorial,0.29
3,C1-S2-C5-C6 -64°; C8-C9-C10-C11 -85°; S2 on C5 axial; C10 on C9 equatorial,0.38
4,C1-S2-C5-C6 -68°; C8-C9-C10-C11 43°; S2 on C5 axial; C10 on C9 equatorial,2.22
5,C1-S2-C5-C6 -68°; C8-C9-C10-C11 83°; S2 on C5 axial; C10 on C9 equatorial,2.52

## CS(=O)(=O)[C@@H]1CCC[C@@H](C=O)C1

conformer,shape,ΔE (kcal/mol)
1,C1-S2-C5-C6 -171°; C8-C9-C10-O11 129°; S2 on C5 equatorial; C10 on C9 axial,0.00
2,C1-S2-C5-C6 -67°; C8-C9-C10-O11 123°; S2 on C5 equatorial; C10 on C9 axial,0.96
3,C1-S2-C5-C6 -166°; C8-C9-C10-O11 123°; S2 on C5 axial; C10 on C9 equatorial,1.19
4,C1-S2-C5-C6 -63°; C8-C9-C10-O11 3°; S2 on C5 axial; C10 on C9 equatorial,2.27